**Geometry and vibrations (calculated, isolated molecules, Å, at the energy minimum)**

C#CS[C@H]1C[C@@]1(F)C(=O)OC, C7H7FO2S

Vibrational wavenumbers, cm⁻¹: 28, 51, 79, 115, 157, 178, 188, 224, 314, 339, 345, 365, 397, 466, 496, 543, 558, 690, 707, 727, 784, 823, 910, 951, 963, 1003, 1047, 1084, 1109, 1186, 1199, 1237, 1253, 1358, 1403, 1468, 1485, 1498, 1506, 1795, 2101, 3068, 3152, 3154, 3177, 3186, 3259, 3459
Zero-point energy: 332.5 kJ/mol
Entropy at 298.15 K (vibrations below 60 cm^-1 counted as 60): 450.0 J/(mol K)
Rotational constants (GHz): 1.172, 0.888, 0.670

18
C#CS[C@H]1C[C@@]1(F)C(=O)OC C7H7FO2S
H 2.7713 0.2973 0.2328
C -1.2794 -1.8129 -1.6738
H -0.5409 -2.4207 -2.1889
H -3.1581 -0.1568 2.2516
O -0.7667 -0.4924 -1.4495
F 0.2898 1.8654 -1.3170
C 0.9901 1.4202 0.9442
O 0.9310 -1.4297 -0.3061
C 0.8052 0.9357 -0.4695
C 0.3511 -0.4636 -0.7298
H 2.6911 2.0519 -0.3328
H -1.5301 -2.2781 -0.7243
S 0.7610 0.3739 2.3616
H -2.1635 -1.6780 -2.2852
C -0.9108 0.1685 2.2968
C 2.1798 1.1813 0.0466
H 0.6857 2.4494 1.0741
C -2.1065 -0.0115 2.2693

COC(=O)n1ccc(N(CO)[C@H]2CCCCS2)n1, C11H17N3O3S

Vibrational wavenumbers, cm⁻¹: 23, 33, 47, 77, 86, 99, 122, 138, 148, 158, 183, 202, 240, 264, 279, 294, 320, 362, 390, 398, 443, 473, 538, 547, 557, 589, 643, 682, 698, 725, 740, 771, 777, 797, 827, 851, 896, 921, 933, 962, 968, 993, 1016, 1031, 1035, 1054, 1068, 1074, 1098, 1126, 1146, 1188, 1189, 1194, 1211, 1229, 1236, 1284, 1288, 1295, 1322, 1342, 1350, 1367, 1377, 1385, 1406, 1417, 1426, 1446, 1462, 1478, 1489, 1494, 1496, 1498, 1505, 1510, 1510, 1531, 1610, 1800, 3036, 3045, 3051, 3056, 3066, 3071, 3073, 3083, 3092, 3105, 3112, 3146, 3156, 3189, 3271, 3291, 3764
Zero-point energy: 758.3 kJ/mol
Entropy at 298.15 K (vibrations below 60 cm^-1 counted as 60): 567.6 J/(mol K)
Rotational constants (GHz): 0.970, 0.173, 0.164

35
COC(=O)n1ccc(N(CO)[C@H]2CCCCS2)n1 C11H17N3O3S
H -4.1051 -1.4816 1.1953
H -3.4368 -2.7806 -1.4781
H -1.6801 0.6427 -1.0135
H 5.9412 2.5981 0.2545
H -1.9921 -0.8705 -1.8226
H 0.0908 -2.2123 -1.6496
O 0.6632 -0.3647 -2.2310
C 3.4663 2.1928 0.9627
H -0.1719 0.1291 2.7295
H -5.2469 -1.5737 -0.1317
H 1.7078 -1.7238 -1.0869
H 4.9076 3.9078 -0.3465
C -4.1845 -1.5062 0.1073
C 1.5871 1.3328 2.2585
N 1.8733 0.5426 0.1537
C -2.1145 -0.3478 -0.8733
C 0.6856 -1.3897 -1.2639
H -3.7302 0.6006 0.1950
C -3.5958 -0.2262 -0.5044
C -3.4673 -2.7514 -0.3889
H 1.8441 1.9361 3.1098
N 0.1302 -1.0168 0.0200
C -1.3113 -1.0757 0.1972
C 5.1617 2.8575 -0.4562
H -3.9597 -3.6582 -0.0421
S -1.7832 -2.8437 0.2845
N 2.3489 1.3775 1.1267
H -1.5266 -0.6274 1.1658
O 3.8570 2.9272 1.8325
H 1.3025 0.2912 -1.9297
H -4.1483 0.0389 -1.4065
C 0.5885 0.4351 2.0350
H 5.4756 2.6398 -1.4697
C 0.8207 -0.0409 0.7058
O 4.0024 2.0414 -0.2393

C=C/C=C(/CO)C(=O)c1ccc(C)cc1, C13H14O2

Vibrational wavenumbers, cm⁻¹: 14, 31, 52, 69, 87, 113, 138, 168, 202, 246, 262, 274, 308, 354, 375, 415, 442, 456, 500, 533, 556, 642, 648, 670, 709, 754, 774, 812, 851, 861, 924, 936, 943, 977, 984, 998, 1012, 1020, 1031, 1039, 1064, 1069, 1131, 1142, 1195, 1205, 1241, 1245, 1286, 1326, 1331, 1337, 1368, 1394, 1418, 1438, 1445, 1463, 1497, 1499, 1513, 1548, 1615, 1636, 1656, 1684, 1691, 3004, 3042, 3101, 3110, 3132, 3133, 3148, 3178, 3179, 3187, 3203, 3208, 3246, 3758
Zero-point energy: 623.5 kJ/mol
Entropy at 298.15 K (vibrations below 60 cm^-1 counted as 60): 514.8 J/(mol K)
Rotational constants (GHz): 0.960, 0.368, 0.297

29
C=C/C=C(/CO)C(=O)c1ccc(C)cc1 C13H14O2
C -0.2667 -2.8784 0.5763
C -0.5056 0.7822 1.3888
C -0.5676 -0.4816 -0.7912
C -0.2923 -1.6844 1.2773
H 3.6603 1.4417 -1.5032
H -0.2008 -1.6668 2.3539
C -0.4147 -4.1987 -1.5631
C 2.8248 2.0659 -1.2244
H -0.6679 -1.6825 -2.5614
H 0.2540 -4.9214 -1.0990
C -0.5583 -1.6851 -1.4850
C 0.7286 2.4497 -0.0351
C -0.4052 -2.8976 -0.8147
H -1.0582 2.7456 3.0473
C -0.4354 -0.4728 0.5969
H -2.3312 2.7595 1.0703
O -1.1014 3.5585 2.5303
C -0.3141 2.1157 0.7478
H -1.2185 4.0411 0.5712
H 2.8044 3.0771 -1.6091
H -1.4161 -4.6306 -1.5681
H 0.7762 3.4791 -0.3789
C -1.3159 3.1521 1.1916
H -0.1402 -3.8112 1.1100
C 1.8476 1.6111 -0.4296
H -0.1082 -4.0597 -2.5977
H 1.8935 0.5979 -0.0540
H -0.6818 0.4499 -1.3270
O -0.7893 0.7435 2.5798

C=C/C=C(\CO)C(=O)c1ccc(C)cc1, C13H14O2

Vibrational wavenumbers, cm⁻¹: 24, 39, 55, 68, 76, 121, 131, 166, 207, 240, 256, 298, 317, 353, 382, 413, 419, 470, 484, 545, 610, 626, 646, 690, 715, 732, 771, 814, 850, 862, 925, 939, 956, 978, 984, 997, 1010, 1014, 1018, 1040, 1065, 1073, 1129, 1132, 1200, 1213, 1240, 1247, 1306, 1326, 1328, 1339, 1373, 1395, 1418, 1437, 1440, 1462, 1494, 1501, 1516, 1549, 1614, 1635, 1658, 1680, 1686, 3022, 3042, 3108, 3129, 3131, 3148, 3154, 3176, 3178, 3194, 3200, 3206, 3247, 3776
Zero-point energy: 624.5 kJ/mol
Entropy at 298.15 K (vibrations below 60 cm^-1 counted as 60): 516.0 J/(mol K)
Rotational constants (GHz): 0.983, 0.338, 0.267

29
C=C/C=C(\CO)C(=O)c1ccc(C)cc1 C13H14O2
H 0.4562 -2.3451 -4.7017
O 1.9954 -0.7394 1.7803
C 1.1714 -1.6612 -0.2026
C 0.1326 0.4244 0.9407
H -2.4972 4.4316 0.6781
C 1.8592 -2.9528 0.1562
H -1.4604 -0.6791 0.0120
H -3.1120 1.1300 0.2520
O 3.2598 -2.7874 0.2849
H -3.7553 3.2639 1.0782
H 1.2943 -3.1329 -2.5531
H -2.7745 3.9866 2.3556
C -1.7556 2.4881 1.2040
H 1.7034 -3.7049 -0.6115
H 3.3742 -2.1334 0.9833
C -2.1006 1.2788 0.6067
C 0.8365 -2.1565 -2.6297
H 1.4312 -3.3329 1.0886
H -0.0704 -0.7544 -3.9210
C 1.1502 -0.6618 0.8957
C 0.3822 -1.7317 -3.8166
H -0.1671 3.5781 2.1528
C -2.7542 3.6016 1.3369
C 0.4790 1.6272 1.5623
H 1.4807 1.7410 1.9517
C -0.4500 2.6470 1.6790
H 0.3132 -0.3490 -1.5898
C 0.7449 -1.3327 -1.4394
C -1.1672 0.2568 0.4663

CC[C@H]1C[C@H](O)CCC1=O, C8H14O2

Vibrational wavenumbers, cm⁻¹: 80, 92, 135, 179, 198, 228, 284, 298, 324, 381, 427, 437, 485, 567, 646, 714, 755, 795, 841, 858, 910, 954, 973, 1002, 1041, 1055, 1075, 1112, 1134, 1145, 1154, 1170, 1226, 1244, 1273, 1293, 1301, 1346, 1355, 1380, 1385, 1390, 1413, 1416, 1437, 1479, 1482, 1488, 1498, 1506, 1519, 1769, 3010, 3020, 3024, 3033, 3038, 3050, 3057, 3064, 3080, 3105, 3110, 3128, 3133, 3838
Zero-point energy: 558.3 kJ/mol
Entropy at 298.15 K (vibrations below 60 cm^-1 counted as 60): 410.7 J/(mol K)
Rotational constants (GHz): 2.109, 1.007, 0.799

24
CC[C@H]1C[C@H](O)CCC1=O C8H14O2
H 1.7506 0.0108 1.3215
H -1.0365 1.6436 1.6213
C 0.0577 0.5929 0.1160
H 0.6861 0.8307 -0.7495
O -2.3094 0.3015 -0.1891
H -1.8621 -1.7558 -1.5634
C 1.1294 -1.7196 0.1975
H 0.2298 -0.6889 1.8482
H 2.8116 -1.0994 -0.5776
C -1.1865 -0.0882 -0.4287
H 0.1278 -3.2173 -0.9579
C 0.8207 -0.4382 0.9621
H 1.6051 -2.4361 0.8744
H 0.6377 2.1501 1.4564
H 0.0981 3.2692 -0.7124
O 1.9909 -1.4676 -0.9111
H -1.5853 2.7550 -0.5572
C -0.6881 3.0156 -0.0001
C -0.1348 -2.3397 -0.3688
H -0.7592 -2.6729 0.4626
C -0.9153 -1.3391 -1.2281
C -0.2535 1.8622 0.8934
H -0.9039 3.9062 0.5883
H -0.3107 -1.0750 -2.0977

CC[C@H]1C[C@@H](O)CCC1=O, C8H14O2

Vibrational wavenumbers, cm⁻¹: 78, 95, 135, 180, 209, 237, 270, 296, 315, 364, 399, 443, 495, 515, 578, 710, 735, 793, 848, 881, 918, 968, 994, 1031, 1046, 1078, 1082, 1111, 1132, 1146, 1154, 1176, 1228, 1262, 1276, 1291, 1304, 1330, 1347, 1355, 1379, 1401, 1408, 1417, 1446, 1481, 1485, 1494, 1506, 1512, 1519, 1773, 2974, 2993, 3022, 3034, 3036, 3038, 3049, 3072, 3084, 3106, 3111, 3126, 3134, 3840
Zero-point energy: 557.7 kJ/mol
Entropy at 298.15 K (vibrations below 60 cm^-1 counted as 60): 412.4 J/(mol K)
Rotational constants (GHz): 2.246, 0.910, 0.706

24
CC[C@H]1C[C@@H](O)CCC1=O C8H14O2
H -1.2511 -1.4499 2.6742
C -1.2482 0.1525 0.2877
C -1.3141 1.5539 -0.2756
O 1.5526 1.2273 -2.6349
H -0.5024 2.6550 -1.9585
C -0.5166 1.6342 -1.5795
H 2.4510 0.9065 -2.5353
H 1.4036 1.8091 -0.6553
H 0.6426 0.3114 1.2172
C 0.9150 -0.2716 -0.8230
H -0.4798 -2.4150 0.4900
C 0.1610 -0.3770 0.5104
H 0.4581 -0.9363 -1.5614
H 1.1909 -2.1853 0.9825
O -2.2404 -0.5122 0.4902
H -2.3569 1.8225 -0.4245
C 0.9038 1.1463 -1.3746
H -0.9847 1.0087 -2.3426
H 1.9452 -0.6072 -0.6768
C 0.1801 -1.7845 1.0875
C -0.2411 -1.8342 2.5495
H -0.2209 -2.8550 2.9277
H -0.8808 2.2388 0.4590
H 0.4331 -1.2377 3.1661